Calculated positions (Å) and forces (kJ/mol/Å, ±0.9), distorted molecules. Atoms in the order of the SMILES, hydrogens last

# C#C[C@@H](Nc1ccc(N)cc1)C(=O)O

Energy above the relaxed shape: 29.9 kJ/mol

24
positions, forces
C -1.197 -1.229 4.304 -1.1 -1.0 2.2
C -0.603 -0.786 3.355 -14.0 4.6 -22.1
C 0.080 -0.234 2.189 117.5 21.1 30.1
N -0.802 0.052 1.104 -502.9 -229.8 85.6
C -0.399 -0.072 -0.214 117.8 19.6 -82.7
C -1.269 -0.435 -1.241 -12.4 -1.4 21.7
C -0.841 -0.461 -2.559 5.6 0.9 -1.4
C 0.472 -0.122 -2.890 -3.4 -0.1 -1.8
N 0.921 -0.211 -4.213 2.0 0.2 -0.6
C 1.339 0.238 -1.861 5.5 -0.3 5.5
C 0.912 0.265 -0.538 16.2 -3.8 -43.4
C 0.762 1.090 2.600 21.6 -6.1 24.5
O 1.814 1.121 3.168 5.6 7.0 2.8
O 0.066 2.177 2.269 6.3 7.9 8.7
H -1.705 -1.622 5.150 1.3 0.5 -0.7
H 0.881 -0.911 1.883 9.3 -2.8 10.1
H -1.708 -0.573 1.243 225.5 185.3 -34.6
H -2.293 -0.699 -1.008 0.4 0.3 1.1
H -1.531 -0.757 -3.338 0.3 0.3 1.5
H 0.196 -0.076 -4.898 -0.5 0.3 -0.3
H 1.712 0.379 -4.414 -1.2 -0.9 0.5
H 2.363 0.499 -2.091 1.3 0.1 -1.9
H 1.618 0.563 0.226 -2.2 0.8 0.2
H -0.702 1.859 1.759 1.4 -2.9 -4.8

# C=CC/C=C/OCc1ccc(C#N)cc1

Energy above the relaxed shape: 573.1 kJ/mol

28
positions, forces
C 2.360 -0.937 0.407 -591.5 -840.7 -245.2
C 2.326 -2.280 0.169 -389.6 449.1 -187.6
C 1.167 -2.940 -0.429 -534.6 -103.1 338.4
C -0.222 -2.054 -0.422 174.9 41.8 -189.2
C -0.785 -1.760 -1.654 -165.2 194.1 435.7
O -1.906 -0.888 -1.924 229.9 -73.0 342.4
C -2.250 -0.285 -0.601 -173.7 484.1 -627.7
C -1.514 0.931 -0.086 146.2 -305.4 -744.4
C -0.581 1.546 -0.966 -45.1 -93.4 -28.9
C 0.326 2.471 -0.495 -381.5 -152.8 281.7
C 0.209 2.906 0.871 -493.8 -693.6 -249.8
C 0.963 3.861 1.282 900.0 963.2 501.8
N 1.797 4.704 1.686 -483.6 -459.3 -231.3
C -0.704 2.135 1.702 158.9 207.5 -154.3
C -1.550 1.188 1.152 -115.9 17.9 903.0
H 1.614 -0.327 0.245 -348.5 280.0 -109.6
H 3.177 -0.668 0.614 1065.6 439.5 361.0
H 2.968 -2.951 0.471 402.7 -256.2 129.0
H 1.171 -3.513 -1.347 68.1 5.5 -12.7
H 0.841 -3.724 0.470 80.7 111.4 -225.8
H -0.424 -1.506 0.535 0.6 -73.0 -111.8
H -0.499 -2.193 -2.506 117.7 -158.1 -296.7
H -2.473 -0.900 0.101 -51.1 -448.3 417.6
H -3.249 0.087 -0.874 -1.2 17.1 6.7
H -0.605 1.147 -2.009 28.4 70.2 93.5
H 0.813 2.987 -1.173 292.7 229.7 -272.2
H -0.691 2.370 2.724 -19.3 14.5 118.7
H -2.185 0.581 1.996 128.2 131.3 -242.1

# CC(C)(C)[C@@H]1C(=O)OC[C@H]1c1ccncc1

Energy above the relaxed shape: 174.6 kJ/mol

33
positions, forces
C 2.370 1.568 -1.112 -291.7 205.9 104.7
C 1.047 0.780 -1.162 -98.0 111.8 -146.4
C 0.783 0.295 -2.594 194.1 -49.0 -137.4
C -0.136 1.722 -0.822 603.0 396.0 -161.7
C 1.069 -0.355 -0.202 -98.5 -69.7 60.4
C 1.999 -1.483 -0.589 194.9 -124.2 -35.7
O 3.078 -1.516 -1.150 -134.8 94.8 52.5
O 1.493 -2.684 -0.184 -9.7 55.4 -20.4
C 0.291 -2.466 0.489 -252.0 -150.9 -1.1
C -0.306 -1.138 0.085 204.0 99.6 -259.3
C -1.253 -0.529 0.998 114.4 54.0 347.6
C -2.578 -0.415 0.755 -59.2 115.1 235.8
C -3.399 0.111 1.805 -245.9 -122.5 -473.8
N -3.006 0.428 2.940 -64.3 198.5 437.1
C -1.740 0.399 3.280 204.1 -196.9 -351.6
C -0.817 -0.112 2.332 -13.3 30.8 17.8
H 3.132 0.948 -1.318 276.5 -201.9 -60.1
H 2.487 2.016 -0.101 5.0 -22.7 -58.1
H 2.351 2.378 -1.851 -5.2 -15.2 21.0
H -0.132 -0.265 -2.737 -36.0 11.1 12.6
H 1.608 -0.373 -3.016 -83.0 58.5 92.1
H 0.830 1.128 -3.315 -45.8 -6.9 44.2
H -0.086 2.145 0.141 27.2 29.0 139.9
H -1.000 1.317 -0.931 -529.4 -249.3 -95.2
H -0.012 2.656 -1.528 -51.1 -173.5 107.6
H 1.377 0.107 0.721 43.2 -29.3 71.7
H -0.447 -3.273 0.239 83.0 40.2 10.3
H 0.417 -2.513 1.551 34.3 10.3 70.0
H -0.808 -1.174 -0.906 30.1 -49.8 43.6
H -3.023 -0.665 -0.135 -80.9 -59.8 -197.8
H -4.504 0.259 1.584 131.1 -34.1 22.8
H -1.398 0.693 4.214 19.2 54.5 158.9
H 0.241 -0.155 2.656 -65.3 -9.4 -51.9

# CSc1cc([S@@](C)=O)no1

Energy above the relaxed shape: 796.6 kJ/mol

17
positions, forces
C -0.227 0.430 3.397 235.0 168.3 46.2
S 1.453 0.635 2.686 -20.5 -136.5 -134.1
C 0.951 0.351 0.999 48.6 137.1 422.3
C -0.131 0.343 0.301 -895.8 -4.8 489.6
C 0.360 0.392 -0.905 -1316.9 -185.2 -1171.2
S -0.976 0.382 -2.374 505.9 243.5 -88.4
C -0.316 -1.026 -3.279 754.8 521.8 382.9
O -2.188 0.019 -1.760 -396.9 -148.8 192.1
N 1.566 0.265 -1.032 -75.7 -112.1 -1664.1
O 1.743 0.470 0.048 2074.5 206.7 2055.8
H 0.071 0.645 4.405 -28.3 -73.4 99.9
H -0.542 1.414 3.149 -188.5 11.8 -69.8
H -0.764 -0.482 3.250 -24.0 -14.4 -30.7
H -1.111 0.362 0.855 67.3 -12.8 -186.9
H -0.819 -1.118 -4.065 -383.2 -115.0 -624.9
H 0.910 -0.698 -3.469 -346.5 -103.0 31.1
H -0.353 -1.679 -2.542 -10.0 -383.4 250.2

# O=C(O)C[C@@H]1N[C@@H]1OC(F)(F)F

Energy above the relaxed shape: 19.5 kJ/mol

18
positions, forces
O -0.968 -0.993 2.919 -94.3 12.4 -198.0
C -1.578 -0.969 1.841 92.8 -35.4 303.4
O -2.910 -1.083 1.798 -24.5 7.6 -68.8
C -0.948 -0.883 0.502 -58.7 12.5 -47.8
C 0.490 -0.539 0.596 66.4 56.3 75.4
N 0.742 0.927 0.702 2.3 -44.3 -101.1
C 1.193 0.180 -0.485 -75.5 -40.8 138.2
O 0.443 0.391 -1.627 52.2 65.9 -147.6
C 0.989 1.347 -2.468 -83.7 -113.8 25.0
F 0.177 1.477 -3.509 41.2 -31.0 14.7
F 2.217 1.010 -2.876 -30.6 -9.6 -15.1
F 1.081 2.498 -1.875 20.3 109.5 49.1
H -3.262 -1.172 2.689 27.9 2.0 18.1
H -1.075 -1.854 0.028 -11.6 -10.0 -15.2
H -1.527 -0.149 -0.072 31.8 -18.8 -5.9
H 1.064 -1.172 1.284 -13.6 19.1 -51.5
H 1.547 1.141 1.259 31.0 1.2 49.9
H 2.236 -0.033 -0.620 26.7 17.3 -22.7

# O=C[C@@H]1C[C@@H]1/C=C\Oc1ccccc1

Energy above the relaxed shape: 368.6 kJ/mol

26
positions, forces
O 0.020 4.311 -1.082 -298.2 -123.0 -117.7
C -1.023 3.753 -1.518 199.9 -8.7 313.7
C -2.000 2.935 -0.618 50.4 -75.9 -180.9
C -2.046 3.122 0.903 -339.6 -439.3 -284.7
C -1.405 1.891 0.363 503.0 796.6 23.9
C 0.043 1.716 0.617 313.0 176.3 -210.4
C 0.766 0.590 0.603 95.2 -244.4 258.7
O 0.041 -0.659 0.881 99.5 313.2 -55.9
C 0.650 -1.756 0.435 -53.6 -134.4 33.7
C 1.656 -1.799 -0.503 64.7 -81.2 -173.2
C 2.215 -3.024 -0.909 -475.5 -57.2 604.4
C 1.752 -4.183 -0.193 54.0 -265.6 -217.7
C 0.611 -4.232 0.653 250.4 605.1 -179.2
C 0.109 -2.915 0.979 -39.5 -225.2 195.6
H -1.219 3.679 -2.578 -13.2 20.9 -51.4
H -2.783 2.437 -1.253 40.0 88.3 104.3
H -1.382 3.807 1.017 361.5 431.8 195.4
H -2.975 3.024 1.402 -48.7 41.0 41.6
H -1.733 1.036 0.401 -464.1 -801.5 24.2
H 0.832 2.528 0.405 -177.3 -46.9 67.1
H 1.981 0.468 0.874 -343.7 54.2 -107.4
H 1.917 -0.999 -1.173 -7.0 74.3 44.7
H 2.807 -3.023 -1.682 325.5 -44.3 -358.8
H 2.184 -5.230 -0.535 -72.2 216.5 76.7
H 0.312 -5.072 1.112 -109.2 -265.7 135.8
H -0.598 -2.809 1.885 84.8 -4.8 -182.7